Calculated geometry and vibrations of CN(C)[C@H](NS)C(=O)O, C4H10N2O2S (gas phase, Å, at the energy minimum)

Frequencies (harmonic, cm-1): 68, 75, 126, 173, 195, 247, 259, 271, 293, 383, 413, 432, 504, 544, 582, 697, 730, 796, 881, 908, 968, 1014, 1071, 1084, 1120, 1133, 1192, 1213, 1224, 1308, 1314, 1377, 1408, 1443, 1459, 1476, 1492, 1506, 1516, 1532, 1840, 2616, 3005, 3010, 3061, 3088, 3097, 3128, 3133, 3540, 3577
Zero-point energy: 96.5 kcal/mol
Entropy at 298.15 K (vibrations below 60 cm^-1 counted as 60): 415.6 J/(mol K)
Rotational constants (GHz): 1.613, 1.166, 0.791

19
CN(C)[C@H](NS)C(=O)O
C 1.3500 -0.6226 -1.3936
N -0.7466 -1.2166 0.7099
C -0.6921 0.6325 -1.4922
C -0.3142 1.1114 1.4502
H -0.3926 1.0903 -2.4323
H 0.8069 2.0452 0.3182
H -1.7080 -0.9055 0.6677
H -0.8214 -1.4425 3.0507
H -1.3302 1.3372 -0.9587
H 0.8436 -1.5835 -1.5287
H 1.1053 -0.4283 1.1109
H 1.6178 -0.2241 -2.3700
C 0.1756 -0.0995 0.6412
H 2.2618 -0.7810 -0.8211
H -1.2669 -0.2728 -1.7128
O -1.1409 1.0347 2.3167
S -0.5464 -2.2729 2.0260
O 0.2940 2.2542 1.1212
N 0.5038 0.3439 -0.7034